**Calculated geometry and vibrations (isolated molecules, Å, at the energy minimum)**

CP(C)[C@H]1C[C@@]1(O)S(N)(=O)=O, C5H12NO3PS:

Vibrational wavenumbers, cm⁻¹: 69, 87, 114, 151, 192, 198, 210, 226, 237, 258, 285, 301, 334, 397, 416, 443, 462, 486, 503, 575, 622, 662, 702, 717, 734, 836, 859, 879, 900, 920, 936, 958, 976, 1025, 1071, 1094, 1114, 1179, 1233, 1260, 1315, 1327, 1339, 1392, 1419, 1464, 1471, 1477, 1480, 1492, 1596, 3029, 3034, 3118, 3119, 3128, 3144, 3148, 3151, 3248, 3477, 3620, 3777
Zero-point energy: 474.8 kJ/mol
Entropy at 298.15 K (vibrations below 60 cm^-1 counted as 60): 464.0 J/(mol K)
Rotational constants (GHz): 1.458, 0.629, 0.567

23
CP(C)[C@H]1C[C@@]1(O)S(N)(=O)=O C5H12NO3PS
H 0.6162 2.2552 -1.4769
H 0.1499 -0.5397 2.5162
H -0.0466 -3.4298 -0.4052
H -0.0187 -2.2250 2.6145
P -0.4560 1.2674 0.4936
O -0.6564 -2.6926 -0.2854
H -2.8455 1.6046 0.2054
C -1.9525 2.1313 -0.1285
O 2.1750 -0.4320 0.8402
H -1.9796 3.1366 0.2902
O 1.8968 -2.9126 0.9367
C -0.6173 -0.2547 -0.5346
H -1.6450 -0.4544 -0.8171
H 1.7997 1.7579 -0.2380
S 1.3573 -1.5914 0.9926
C 0.4101 -0.7804 -1.5212
C 0.1047 -1.5322 -0.2620
N 0.5961 -1.4468 2.4221
C 0.8262 2.2110 -0.4078
H 1.3598 -0.2696 -1.5781
H 0.8444 3.2242 -0.0066
H -1.9618 2.1997 -1.2168
H 0.0433 -1.2269 -2.4334

O=C(N[C@H]1CC[C@H]2OCCC[C@@H]2C1)N1CCCC1, C14H24N2O2:

Vibrational wavenumbers, cm⁻¹: 28, 32, 44, 76, 102, 122, 140, 168, 184, 227, 248, 262, 290, 312, 344, 355, 365, 385, 420, 447, 475, 497, 515, 540, 574, 579, 705, 732, 776, 794, 833, 857, 868, 874, 891, 895, 907, 917, 933, 938, 944, 977, 991, 1004, 1022, 1043, 1052, 1063, 1071, 1110, 1130, 1140, 1146, 1150, 1160, 1174, 1193, 1207, 1212, 1214, 1232, 1245, 1264, 1265, 1277, 1291, 1308, 1313, 1328, 1328, 1336, 1345, 1355, 1365, 1372, 1376, 1382, 1390, 1392, 1397, 1403, 1414, 1417, 1427, 1482, 1486, 1494, 1495, 1496, 1503, 1504, 1509, 1530, 1534, 1550, 1726, 2924, 2975, 2997, 2998, 3012, 3020, 3028, 3030, 3037, 3047, 3054, 3058, 3060, 3064, 3068, 3069, 3087, 3098, 3106, 3109, 3113, 3119, 3128, 3634
Zero-point energy: 993.0 kJ/mol
Entropy at 298.15 K (vibrations below 60 cm^-1 counted as 60): 543.2 J/(mol K)
Rotational constants (GHz): 0.845, 0.200, 0.184

42
O=C(N[C@H]1CC[C@H]2OCCC[C@@H]2C1)N1CCCC1 C14H24N2O2
H 4.5802 2.5052 3.3393
H 2.1342 2.5275 3.3996
H 2.4963 3.9006 2.3515
N 2.7159 0.8347 1.2230
C -0.1187 -2.3977 0.1843
H 0.8497 0.6215 -0.3849
H -1.2519 -0.9013 1.2508
H -1.9925 -2.4964 1.2686
C 2.5944 2.8225 2.4562
H -1.3632 0.4833 -0.8371
N 1.1056 -0.2759 -0.0135
C 2.2696 -0.3504 0.7163
H -2.6185 -0.8873 -3.2431
O 2.8584 -1.4061 0.9071
C -2.2890 -1.3951 -0.5404
H -0.4451 -1.8937 -2.5228
H 1.9939 2.6327 0.3738
C -0.2338 -1.0152 -1.9065
C -1.5556 -0.4096 -1.4449
C 3.8830 0.8485 2.0978
H 0.8830 1.8439 1.5065
O -3.5041 -0.8406 -0.0636
H -4.4965 0.6737 -2.8956
H 4.7419 0.4136 1.5930
H 3.6953 0.2625 3.0014
C -3.7980 0.4863 -2.0783
H -1.9732 0.7474 -3.2256
C -4.3912 -0.5386 -1.1265
H 0.5160 -2.6444 1.0337
H 4.5781 2.8262 1.6024
C 1.9330 2.0624 1.3067
H 1.5274 -1.9785 -1.1219
C -2.4571 -0.0107 -2.6064
C 0.6490 -1.4541 -0.7427
H 0.3060 -0.3081 -2.5428
H -3.6585 1.4260 -1.5397
C 4.0404 2.3306 2.4117
H -5.3051 -0.1715 -0.6642
H -0.3087 -3.3277 -0.3592
H -4.6281 -1.4606 -1.6747
H -2.5235 -2.2937 -1.1367
C -1.4397 -1.7919 0.6472